Addition of methanol to the carbonyl group with CO by substituent, calculated (gas phase, 298.15 K, ±0.04 eV)

substituent: molecule, product, reaction enthalpy (eV)
cyano: CC(C)CC(=O)c1cccc(C#N)c1, COC(O)(CC(C)C)c1cccc(C#N)c1, -0.297
trifluoromethyl: CC(C)CC(=O)c1cccc(C(F)(F)F)c1, COC(O)(CC(C)C)c1cccc(C(F)(F)F)c1, -0.289
methylthio: CSc1cccc(C(=O)CC(C)C)c1, COC(O)(CC(C)C)c1cccc(SC)c1, -0.268
acetoxy: CC(=O)Oc1cccc(C(=O)CC(C)C)c1, COC(O)(CC(C)C)c1cccc(OC(C)=O)c1, -0.233
cyclopropyl: CC(C)CC(=O)c1cccc(C2CC2)c1, COC(O)(CC(C)C)c1cccc(C2CC2)c1, -0.231